Conformers of CP(C)c1ncc(NC(=O)[C@]23CC[C@@H]2SCNC3)o1 (computed, isolated molecules, atoms numbered as in the SMILES, hydrogens last, from a machine-learned potential, ±0.1 kcal/mol)

conformer: shape | ΔE (kcal/mol)
- 1: C1-P2-C4-N5 -114°; C6-C7-N8-C9 -1°; C7-N8-C9-O10 2°; N8-C9-C11-C12 120°; C9 on C11 axial; C12 on C11 equatorial; C13 on C14 equatorial | 0.00
- 2: C1-P2-C4-N5 -111°; C6-C7-N8-C9 -2°; C7-N8-C9-O10 3°; N8-C9-C11-C12 -173°; C9 on C11 axial; C12 on C11 equatorial; C13 on C14 equatorial; hydrogen bond N8-H···N17 1.90 Å | 1.13
- 3: C1-P2-C4-N5 12°; C6-C7-N8-C9 5°; C7-N8-C9-O10 -3°; N8-C9-C11-C12 121°; C9 on C11 axial; C12 on C11 equatorial; C13 on C14 equatorial | 2.63
- 4: C1-P2-C4-N5 -32°; C6-C7-N8-C9 3°; C7-N8-C9-O10 -4°; N8-C9-C11-C12 118°; C9 on C11 axial; C12 on C11 equatorial; C13 on C14 equatorial | 3.00